## Geometry, computed (gas phase, Å, at the energy minimum)

35
C12H20O2Si
Si -2.5605 0.4444 -1.7296
O 4.4952 -1.1709 2.1838
H 0.7489 1.2829 -0.7748
H -2.9303 -1.9606 -2.2226
C 3.2185 -0.8870 1.8123
C 1.2446 -1.7113 0.7065
C 2.5678 0.3126 2.0741
C 0.5649 -0.5141 0.9637
C -3.4827 -1.1825 -1.6931
H -1.8619 0.3090 -4.0994
O -0.1244 1.3952 -1.1640
H 4.7021 0.0862 3.8216
H 0.7373 -2.5071 0.1752
H 6.1815 -0.5666 3.0848
H 3.0692 -2.8295 0.9346
C 5.1966 -0.1606 2.8805
C -0.8301 0.1578 -1.0151
H -1.4044 -1.2242 0.5311
H -2.8396 2.6260 -0.6152
C -3.4402 1.7188 -0.6879
H -0.3302 -0.6217 -1.6091
C 1.2478 0.4838 1.6476
H -3.3468 1.2474 -3.9379
H 3.0604 1.1128 2.6043
H -1.7900 1.9671 -3.5057
H -4.4576 -1.0859 -2.1735
H 5.2931 0.7421 2.2750
C 2.5479 -1.9022 1.1244
H -3.6255 1.3535 0.3228
C -2.3754 1.0482 -3.4828
H -3.6515 -1.5267 -0.6718
H 0.7442 1.4173 1.8649
H -1.3344 0.4593 1.0535
C -0.8314 -0.2975 0.4482
H -4.4031 1.9840 -1.1267

Structure: COc1ccc(C[C@H](O)[Si](C)(C)C)cc1

28
C8H18OSi
C -1.6548 -0.9653 0.3424
Si 1.0560 0.0366 0.1885
H -2.6326 -0.6457 0.7116
C 1.9505 1.5222 -0.5086
H 1.6892 2.4284 0.0394
H -1.4653 1.2161 2.2188
C 1.6575 -1.5147 -0.6734
H 1.7044 1.6796 -1.5603
H 3.0314 1.3903 -0.4379
C -0.7958 0.2522 -0.1254
H 0.8498 -0.9584 2.4549
H -0.8325 2.4028 -0.2479
H -0.9953 -2.2493 -1.3135
H -2.0328 0.5625 -1.9187
H 2.7350 -1.6157 -0.5300
C 1.4307 -0.1481 2.0098
H 2.4860 -0.3857 2.1569
H 1.1894 -2.4089 -0.2583
H -1.2187 -1.6479 1.0726
H -2.3917 1.6639 0.1211
C -1.2142 -0.0815 -1.5904
H 1.2049 0.7695 2.5505
H -0.4410 -0.0685 -2.3584
O -1.0530 1.9012 1.6877
C -1.3136 1.6064 0.3216
C -1.7190 -1.4611 -1.1186
H -2.6912 -1.7800 -1.4874
H 1.4667 -1.5010 -1.7471

Structure: C[Si](C)(C)C1(CO)CCC1